Reaction energies, calculated (gas phase, 298.15 K, machine-learned potential, ±3 kJ/mol):

| reaction | reaction enthalpy (kJ/mol) | ΔG (kJ/mol) |
| --- | --- | --- |
| CC(C)C1CCCS1 + OO (hydrogen peroxide) -> CC(C)C1CCCS1=O + O (water) | -214.7 | -210.2 |
| CC(C)C1CCCS1 + ClCl (chlorine) -> CC(C)C1CC(Cl)CS1 + Cl (hydrogen chloride) | -128.4 | -126.5 |
| CC(C)C1CCCS1 + ClCl (chlorine) -> CC(C)C1SCCC1Cl + Cl (hydrogen chloride) | -126.3 | -124.2 |
| CC(C)C1CCCS1 + C (methane) -> CC (ethane) + CCC1CCCS1 | 17.6 | 12.7 |
| C#CCC=NCF + C (methane) -> C#CCC (ethylacetylene) + C=NCF | 27.3 | 21.2 |
| C#CCC=NCF + ClCl (chlorine) -> C#CC(Cl)C=NCF + Cl (hydrogen chloride) | -104.9 | -102.9 |
| C#CCC=NCF + C (methane) -> C#C (acetylene) + CCC=NCF | 21.7 | 22.9 |
| C#CCC=NCF + [H][H] (hydrogen) -> C=CCC=NCF | -171.2 | -134.5 |
| C#CCC=NCF + [H][H] (hydrogen) -> C#CCCNCF | -106.2 | -68.8 |
| C#CCC=NCF + ClCl (chlorine) -> C#CCC=NC(F)Cl + Cl (hydrogen chloride) | -120.5 | -117.5 |
| CN(C)c1cccc2ccc(O)cc12 + ClCl (chlorine) -> CN(CCl)c1cccc2ccc(O)cc12 + Cl (hydrogen chloride) | -140.1 | -138.2 |
| CN(C)c1cccc2ccc(O)cc12 + O[N+](=O)[O-] (nitric acid) -> CN(C)c1cccc2c([N+](=O)[O-])cc(O)cc12 + O (water) | -110.4 | -104.6 |
| CN(C)c1cccc2ccc(O)cc12 + O[N+](=O)[O-] (nitric acid) -> CN(C)c1cccc2cc([N+](=O)[O-])c(O)cc12 + O (water) | -135.2 | -127.3 |
| CN(C)c1cccc2ccc(O)cc12 + ClCl (chlorine) -> CN(C)c1ccc(Cl)c2ccc(O)cc12 + Cl (hydrogen chloride) | -122.8 | -120.7 |
| CN(C)c1cccc2ccc(O)cc12 + ClCl (chlorine) -> CN(C)c1cccc2ccc(O)c(Cl)c12 + Cl (hydrogen chloride) | -103.0 | -98.8 |